Reaction enthalpies from bond strengths (calculated, gas phase, 298.15 K, bond dissociation enthalpies in kcal/mol, from a machine-learned potential, ±0.5 kcal/mol)

CC(CF)CCc1ccccc1 + bromine (BrBr) -> CC(Br)CCc1ccccc1 + FCBr: ΔH -5.9 kcal/mol
  broken: C-C in CC(CF)CCc1ccccc1 90.6, Br-Br in bromine (BrBr) 46.0
  formed: C-Br in CC(Br)CCc1ccccc1 72.7, C-Br in FCBr 69.8

CC(CF)CS + hydrogen bromide (Br) -> CC(CS)CBr + hydrogen fluoride (F): ΔH -8.1 kcal/mol
  broken: C-F in CC(CF)CS 113.7, Br-H in hydrogen bromide (Br) 87.2
  formed: C-Br in CC(CS)CBr 72.7, F-H in hydrogen fluoride (F) 136.3

CC(CS)CC(F)(F)F + hydrogen ([H][H]) -> FC(F)(F)CCCS + methane (C): ΔH -11.5 kcal/mol
  broken: C-C in CC(CS)CC(F)(F)F 87.7, H-H in hydrogen ([H][H]) 104.1
  formed: C-H in FC(F)(F)CCCS 98.6, C-H in methane (C) 104.7